Vibrations of CCCO[C@@H]1CCC[C@](C(C)=O)(C(C)(C)C)N1, C14H27NO2 (calculated, isolated molecules, harmonic)

Frequencies (harmonic, cm-1): 22, 44, 69, 88, 94, 116, 132, 150, 165, 187, 221, 236, 258, 272, 273, 286, 310, 316, 327, 340, 348, 383, 385, 405, 417, 432, 461, 504, 507, 533, 564, 603, 618, 702, 775, 792, 809, 874, 894, 904, 910, 931, 945, 952, 954, 965, 968, 977, 1004, 1016, 1044, 1048, 1067, 1089, 1104, 1133, 1140, 1147, 1172, 1182, 1189, 1210, 1220, 1238, 1262, 1268, 1273, 1276, 1313, 1325, 1342, 1367, 1378, 1381, 1382, 1384, 1396, 1400, 1404, 1415, 1430, 1440, 1469, 1473, 1482, 1486, 1486, 1493, 1496, 1502, 1502, 1503, 1508, 1517, 1517, 1524, 1527, 1534, 1751, 2980, 2995, 3030, 3032, 3033, 3034, 3038, 3039, 3039, 3047, 3050, 3052, 3084, 3086, 3094, 3103, 3104, 3108, 3112, 3116, 3124, 3126, 3128, 3128, 3132, 3180, 3511
Zero-point energy: 1048 kJ/mol
Entropy at 298.15 K (vibrations below 60 cm^-1 counted as 60): 578.5 J/(mol K)
Rotational constants (GHz): 0.671, 0.314, 0.288